**Calculated reaction enthalpies from bond strengths (isolated molecules, 298.15 K, bond dissociation enthalpies in kJ/mol, from a machine-learned potential, ±2 kJ/mol)**

O=C(CCF)C(=O)CB(O)O + methane (C) -> CC(=O)CB(O)O + O=CCCF
Broken: C-C in O=C(CCF)C(=O)CB(O)O 309.3, C-H in methane (C) 438.0
Formed: C-C in CC(=O)CB(O)O 360.5, C-H in O=CCCF 375.7
ΔH = 747.3 - 736.2 = 11.1 kJ/mol